Isomers of C4H4BrN3O (calculated, isolated molecules, 298.15 K, from a machine-learned potential, ±1.7 kJ/mol)

isomer,ΔH relative to the lowest isomer listed (kJ/mol)
COc1cnnnc1Br,319
O/N=C/c1cc(Br)[nH]n1,281
ONc1ncc(Br)cn1,227
OCc1cnc(Br)nn1,224
OCc1ncc(Br)nn1,216
BrCOc1cnncn1,212
NC(=O)c1cc(Br)n[nH]1,64
Nc1cc(O)nc(Br)n1,0